Tautomers (calculated, isolated molecules, 298.15 K, machine-learned potential, ±0.016 eV):

tautomer A,tautomer B,ΔH (A to B) (eV),ΔG (A to B) (eV),B at equilibrium (%)
CNC(=O)CC(=O)N=[N+]=[N-],CN=C(O)CC(=O)N=[N+]=[N-],0.602,0.622,<1
CNC(=O)CC(=O)N=[N+]=[N-],CN=C(O)C=C(O)N=[N+]=[N-],0.840,0.884,<1
CNC(=O)CC(=O)N=[N+]=[N-],CNC(=O)C=C(O)N=[N+]=[N-],0.282,0.326,<1
CNC(=O)CC(=O)N=[N+]=[N-],CNC(O)=CC(=O)N=[N+]=[N-],0.195,0.235,<1
CNC(=O)CC(=O)OO,CN=C(O)C=C(O)OO,1.218,1.247,<1
CNC(=O)CC(=O)OO,CN=C(O)CC(=O)OO,0.697,0.712,<1
CNC(=O)CC(=O)OO,CNC(O)=CC(=O)OO,0.268,0.306,<1
CNC(=O)CC(=O)OO,CNC(=O)C=C(O)OO,0.574,0.570,<1
CNC(=O)CC(C)=O,CN=C(O)C=C(C)O,0.578,0.653,<1
CNC(=O)CC(C)=O,CN=C(O)CC(C)=O,0.576,0.598,<1
CNC(=O)CC(C)=O,CNC(O)=CC(C)=O,0.177,0.212,<1
CNC(=O)CC(C)=O,C=C(O)CC(O)=NC,1.094,1.156,<1
CNC(=O)CC(C)C,CNC(O)=CC(C)C,1.095,1.133,<1
CNC(=O)CC(C)C,CN=C(O)CC(C)C,0.584,0.611,<1
CNC(=O)CC(F)(F)F,CN=C(O)CC(F)(F)F,0.636,0.654,<1
CNC(=O)CC(F)(F)F,CNC(O)=CC(F)(F)F,0.860,0.898,<1
CNC(=O)CC(F)F,CN=C(O)CC(F)F,0.612,0.631,<1
CNC(=O)CC(F)F,CNC(O)=CC(F)F,0.929,0.979,<1
CNC(=O)CC1CC1,CNC(O)=CC1CC1,0.973,1.021,<1
CNC(=O)CC1CC1,CN=C(O)CC1CC1,0.605,0.627,<1
CNC(=O)CC1CCC1,CN=C(O)CC1CCC1,0.580,0.599,<1
CNC(=O)CC1CCC1,CNC(O)=CC1CCC1,1.061,1.092,<1
CNC(=O)CCCl,CN=C(O)CCCl,0.647,0.673,<1
CNC(=O)CCCl,CNC(O)=CCCl,0.927,0.971,<1
CNC(=O)CCN,CNC(O)=CCN,0.900,0.944,<1
CNC(=O)CCN,CN=C(O)CCN,0.518,0.548,<1
CNC(=O)CCO,CNC(O)=CCO,0.985,1.032,<1
CNC(=O)CCO,CN=C(O)CCO,0.626,0.647,<1
CNC(=O)CCOC,CNC(O)=CCOC,0.941,0.989,<1
CNC(=O)CCOC,CN=C(O)CCOC,0.563,0.586,<1